Conformers (computed, isolated molecules, atoms numbered as in the SMILES, hydrogens last, ±0.004 eV):

C#C[C@H]1C[C@@H]2[C@@H]1NCN2Cc1[nH]c(Br)cc1C(C)=O

conformer,shape,relative energy (eV)
1,C8-N9-C10-C11 -175°; N9-C10-C11-N12 22°; C15-C16-C17-C18 -5°,0.000
2,C8-N9-C10-C11 -76°; N9-C10-C11-N12 -26°; C15-C16-C17-C18 5°,0.029
3,C8-N9-C10-C11 -171°; N9-C10-C11-N12 21°; C15-C16-C17-C18 -4°,0.048
4,C8-N9-C10-C11 -76°; N9-C10-C11-N12 -22°; C15-C16-C17-C18 4°,0.070
5,C8-N9-C10-C11 -176°; N9-C10-C11-N12 26°; C15-C16-C17-C18 177°,0.114

C#C[C@H]1C[C@H]2[C@H]3CCCC[C@@](CN)([C@@H](C)c4cnccn4)[C@@H]3S[C@H]21

conformer,shape,relative energy (eV)
1,C10-C11-C12-N13 -68°; C11-C12-N13-H41 -86°; C10-C11-C14-C15 174°; C11-C14-C16-C17 -86°,0.000
2,C10-C11-C12-N13 -75°; C11-C12-N13-H41 55°; C10-C11-C14-C15 -69°; C11-C14-C16-C17 93°,0.011
3,C10-C11-C12-N13 52°; C11-C12-N13-H41 86°; C10-C11-C14-C15 63°; C11-C14-C16-C17 -99°,0.029
4,C10-C11-C12-N13 59°; C11-C12-N13-H41 91°; C10-C11-C14-C15 57°; C11-C14-C16-C17 -105°,0.047
5,C10-C11-C12-N13 51°; C11-C12-N13-H41 -75°; C10-C11-C14-C15 46°; C11-C14-C16-C17 84°,0.076

C#C[C@H]1C[C@H]2[C@@H]3CCCC[C@](CN)([C@@H](C)c4cnccn4)[C@H]3S[C@@H]21

conformer,shape,relative energy (eV)
1,C10-C11-C12-N13 72°; C11-C12-N13-H41 92°; C10-C11-C14-C15 -175°; C11-C14-C16-C17 101°,0.000
2,C10-C11-C12-N13 71°; C11-C12-N13-H41 -52°; C10-C11-C14-C15 68°; C11-C14-C16-C17 -85°,0.078
3,C10-C11-C12-N13 -167°; C11-C12-N13-H41 75°; C10-C11-C14-C15 -71°; C11-C14-C16-C17 -94°,0.081
4,C10-C11-C12-N13 71°; C11-C12-N13-H41 -155°; C10-C11-C14-C15 -55°; C11-C14-C16-C17 -83°,0.086
5,C10-C11-C12-N13 -49°; C11-C12-N13-H41 80°; C10-C11-C14-C15 -175°; C11-C14-C16-C17 110°,0.104